Tautomers, calculated (gas phase, 298.15 K, ±1.5 kJ/mol)

tautomer A,tautomer B,ΔH (A to B) (kJ/mol),ΔG (A to B) (kJ/mol)
N=C(Cl)C(O)OCCl,NC(Cl)C(=O)OCCl,-59.3,-60.9
NC(Cl)=C(O)OCCl,NC(Cl)C(=O)OCCl,-90.8,-92.3